**Calculated bond dissociation enthalpy by substituent (gas phase, 298.15 K, from a machine-learned potential, ±0.6 kcal/mol)**

substituent,molecule,product,bond dissociation enthalpy (kcal/mol)
phenyl,O=C(O)c1cc(-c2ccccc2)n[nH]1,O=C(O)c1[c]c(-c2ccccc2)n[nH]1 + [H],120.9
vinyl,C=Cc1cc(C(=O)O)[nH]n1,C=Cc1[c]c(C(=O)O)[nH]n1 + [H],121.2
cyclopropyl,O=C(O)c1cc(C2CC2)n[nH]1,O=C(O)c1[c]c(C2CC2)n[nH]1 + [H],121.3
H,O=C(O)c1ccn[nH]1,O=C(O)c1[c]cn[nH]1 + [H],121.5
benzyl,O=C(O)c1cc(Cc2ccccc2)n[nH]1,O=C(O)c1[c]c(Cc2ccccc2)n[nH]1 + [H],121.5
acetoxy,CC(=O)Oc1cc(C(=O)O)[nH]n1,CC(=O)Oc1[c]c(C(=O)O)[nH]n1 + [H],122.0
mercapto,O=C(O)c1cc(S)n[nH]1,O=C(O)c1[c]c(S)n[nH]1 + [H],122.1
ethynyl,C#Cc1cc(C(=O)O)[nH]n1,C#Cc1[c]c(C(=O)O)[nH]n1 + [H],122.3
hydroxy,O=C(O)c1cc(O)n[nH]1,O=C(O)c1[c]c(O)n[nH]1 + [H],122.8
fluoro,O=C(O)c1cc(F)n[nH]1,O=C(O)c1[c]c(F)n[nH]1 + [H],123.2
nitro,O=C(O)c1cc([N+](=O)[O-])n[nH]1,O=C(O)c1[c]c([N+](=O)[O-])n[nH]1 + [H],124.0